Computed reaction energies (isolated molecules, 298.15 K, ±3 kJ/mol)

| reaction | type | heat of reaction (kJ/mol) | ΔG (kJ/mol) |
| --- | --- | --- | --- |
| CC1CCN(Br)CC1 + chlorine (ClCl) -> CC1(Cl)CCN(Br)CC1 + hydrogen chloride (Cl) | chlorination of a saturated carbon | -139 | -135 |